Calculated geometry (gas phase, Å, at the energy minimum)

38
C12H18ClFN2O3S
H -1.0225 2.3562 0.1035
S -0.1334 -1.4754 -2.5266
H -3.1313 0.8601 0.4088
H -1.2118 -2.1631 -0.5511
H -0.0943 -0.8463 1.1015
H -1.6066 -3.2825 -2.8469
N -0.5181 -0.2296 3.6797
F -2.9629 -0.6724 -1.3123
C -2.1048 0.5151 0.5334
N 1.4084 -1.9878 0.3599
C 2.3883 0.6664 1.9526
H 1.7616 -2.3282 -0.5249
C 1.1094 0.3907 -0.1732
C -1.2860 1.7456 0.9675
H -1.9547 2.3587 1.5705
H -1.0638 -2.5010 -4.3577
C 0.4234 -0.9431 0.1501
H 2.8426 2.5229 0.0613
H -2.3278 -1.7186 -3.3552
H -1.5004 0.6730 -1.5257
H 0.1458 2.5101 2.3440
H 2.0755 0.1872 -0.6393
C 1.8446 2.5989 0.5310
H 3.3057 0.5317 1.3852
C -1.7762 -0.1094 -0.8187
C -0.7299 -1.2258 -0.8395
Cl 2.7790 1.7412 3.3277
O 1.2493 3.6450 0.5598
H 2.0850 -0.2930 2.3577
C -1.4351 -2.3345 -3.3486
H 0.5383 0.9546 -0.9099
C -0.0129 1.5605 1.8312
O 0.9999 -2.3594 -2.4730
C 1.3077 1.2786 1.0673
O 0.0189 -0.1870 -3.1423
H -2.1345 -0.2403 1.3208
C -0.2735 0.5735 2.8834
H 0.9973 -2.7726 0.8478
SMILES: CS(=O)(=O)[C@H]1[C@@H](N)C[C@](C=O)(CCl)[C@H](C#N)CC[C@@H]1F

38
C12H18ClFN2O3S
C -1.5164 2.2555 2.2416
C 0.0707 -3.5053 -1.9599
C 0.4772 -1.1182 -0.4018
F 0.7691 -0.8271 -2.7153
H 1.4485 1.5271 -2.3748
H 0.2801 -1.4500 1.6640
H 0.1985 -4.5841 -1.8973
H -3.1903 0.8776 0.9110
C 0.9770 1.1451 -1.4703
S 0.8442 -2.8982 -0.4945
C -0.1890 3.3508 0.1406
O -2.6282 2.7061 2.3251
H -0.7241 2.5450 2.9517
H -2.0313 2.5442 -0.3276
C 1.2229 -0.3457 -1.4731
H -0.5931 -1.0722 -0.5926
H 2.4334 -0.4158 2.1986
H 1.0241 1.4205 1.3375
C -0.5077 1.5393 -1.4610
O 0.1744 -3.5137 0.6157
H 1.5211 1.5888 -0.6386
C -2.2655 0.3084 0.9500
N 0.4975 4.2493 0.3838
H 2.6334 -1.5673 1.0637
N 2.2239 -0.6563 1.2378
C -1.0179 2.1716 -0.1550
Cl -2.4060 -0.7998 2.3384
C 0.2529 0.6744 1.5367
C 0.7698 -0.6935 1.0476
O 2.2670 -3.0480 -0.6365
H -2.1879 -0.3055 0.0604
H 0.2291 0.5709 2.6253
H 0.5616 -3.0981 -2.8346
H -1.1365 0.6866 -1.7186
H 2.2870 -0.5609 -1.4193
H -0.6845 2.2772 -2.2425
C -1.0987 1.2754 1.1202
H -0.9860 -3.2541 -1.9365
SMILES: CS(=O)(=O)[C@H]1[C@@H](N)C[C@](C=O)(CCl)[C@@H](C#N)CC[C@@H]1F

20
C7H9BrO3
H 0.1814 -2.6758 -3.1676
H 0.5689 0.0957 1.4370
H -0.9290 1.5042 -1.6811
H 1.6420 1.8514 4.1684
H -0.5365 -4.1219 -1.3337
O -0.4075 -0.3440 -0.8665
C -0.1077 -2.2667 -2.2095
H -0.7789 -2.6385 -0.2506
H -0.5935 -0.2864 -2.9053
O 1.2271 1.1925 3.5976
C -0.6313 1.0084 -0.7658
C -0.4964 -3.0507 -1.2073
H -0.9285 0.5435 2.2081
C -0.5151 1.6304 0.4011
C -0.0350 -0.7868 -2.1147
H -0.7470 2.6836 0.4450
C 0.6389 1.8766 2.5951
C -0.0758 0.9463 1.6532
Br 1.8415 -0.2370 -2.5167
O 0.6824 3.0750 2.5132
SMILES: C=C[C@H](Br)O/C=C\CC(=O)O

17
C6H8O3
H -1.1906 0.2260 1.3957
H 3.0286 2.5181 0.3772
C -0.7020 -0.2191 0.5250
C -0.3625 -1.6775 0.8451
O -2.1356 -1.1157 -1.2010
H 2.6221 2.4011 -1.3353
H 0.3422 -1.6939 1.6725
H 3.5744 1.1314 -0.5668
H -2.7311 1.0383 -1.6044
O -2.0903 1.0975 -0.8843
C 0.5019 0.5428 0.1967
H 0.1167 -2.1292 -0.0259
C -1.7052 -0.1554 -0.6120
O -1.4982 -2.4046 1.2500
H -2.0487 -2.5048 0.4680
C 1.5253 1.1158 -0.0817
C 2.7529 1.8292 -0.4188
SMILES: CC#C[C@H](CO)C(=O)O